Distorted molecules, computed positions (Å), relaxed positions (Å), forces (eV/Å, ±0.009) and work on the way back, half of force times distance (eV). Atoms in the order of the SMILES, hydrogens last

# Cc1ccc(NC(N)=S)cc1

C1: at (2.05, -2.76, 0.42); relaxed (2.05, -2.77, 0.41); force (0.61, -0.20, -0.15); work (0.00)
C2: at (1.27, -1.54, 0.06); relaxed (1.26, -1.55, 0.07); force (-1.16, -0.16, 0.11); work (0.01)
C3: at (1.87, -0.31, -0.14); relaxed (1.89, -0.32, -0.15); force (1.34, -0.55, 0.12); work (0.02)
C4: at (1.17, 0.83, -0.41); relaxed (1.15, 0.83, -0.43); force (-1.18, -0.40, -0.06); work (0.01)
C5: at (-0.22, 0.79, -0.50); relaxed (-0.24, 0.77, -0.51); force (0.05, -0.68, -0.04); work (0.01)
N6: at (-0.89, 1.96, -0.84); relaxed (-0.96, 1.94, -0.83); force (-2.32, 1.00, 1.23); work (0.08)
C7: at (-2.02, 2.48, -0.17); relaxed (-2.03, 2.46, -0.18); force (0.81, -0.08, -0.99); work (0.00)
N8: at (-2.51, 1.78, 0.88); relaxed (-2.49, 1.77, 0.89); force (2.86, -2.41, -0.25); work (0.04)
S9: at (-2.72, 3.89, -0.72); relaxed (-2.73, 3.88, -0.70); force (0.20, -0.32, 0.18); work (0.00)
C10: at (-0.90, -0.43, -0.31); relaxed (-0.88, -0.46, -0.31); force (2.00, -0.28, 0.03); work (0.02)
C11: at (-0.14, -1.59, -0.04); relaxed (-0.13, -1.59, -0.01); force (1.23, 2.25, -0.10); work (0.00)
H12: at (3.07, -2.71, -0.01); relaxed (3.05, -2.72, 0.00); force (-0.57, -0.07, 0.27); work (0.01)
H13: at (2.14, -2.88, 1.51); relaxed (2.15, -2.89, 1.49); force (0.01, 0.16, -0.16); work (0.00)
H14: at (1.56, -3.66, 0.05); relaxed (1.57, -3.67, 0.03); force (0.05, 0.01, -0.07); work (0.00)
H15: at (2.96, -0.25, -0.09); relaxed (2.97, -0.26, -0.10); force (-0.31, -0.05, 0.02); work (0.00)
H16: at (1.66, 1.75, -0.57); relaxed (1.65, 1.77, -0.58); force (0.56, 1.00, -0.13); work (0.01)
H17: at (-0.56, 2.59, -1.55); relaxed (-0.60, 2.54, -1.55); force (0.18, -0.11, 0.00); work (0.00)
H18: at (-3.16, 2.22, 1.45); relaxed (-3.18, 2.25, 1.44); force (-1.42, 1.16, 0.95); work (0.03)
H19: at (-1.90, 1.07, 1.37); relaxed (-1.92, 1.07, 1.33); force (-1.01, 1.24, -1.06); work (0.03)
H20: at (-1.94, -0.53, -0.43); relaxed (-1.95, -0.52, -0.42); force (-1.04, 0.13, -0.11); work (0.01)
H21: at (-0.63, -2.49, 0.10); relaxed (-0.65, -2.53, 0.13); force (-0.87, -1.64, 0.20); work (0.04)

Sum of the work: 0.32 eV. Energy above the relaxed shape: 0.32 eV

# C[Si](C)(C)[C@@H]1C=C[C@@H](C(F)(F)F)C=C1

C1: at (2.91, 0.85, -0.52); relaxed (3.04, 0.83, -0.47); force (1.95, -5.60, 3.71); work (0.28)
Si2: at (1.23, 1.17, 0.07); relaxed (1.28, 1.22, 0.01); force (0.17, 2.38, -0.13); work (0.07)
C3: at (0.22, 1.56, -1.39); relaxed (0.25, 1.55, -1.51); force (1.64, -2.03, -3.29); work (0.23)
C4: at (1.18, 2.74, 1.13); relaxed (1.25, 2.70, 1.15); force (2.31, 1.33, 1.82); work (0.07)
C5: at (0.51, -0.24, 0.91); relaxed (0.56, -0.28, 0.94); force (1.47, -1.81, 1.09); work (0.09)
C6: at (0.64, -1.52, 0.11); relaxed (0.62, -1.49, 0.07); force (0.69, 0.43, -1.14); work (0.02)
C7: at (-0.45, -1.94, -0.53); relaxed (-0.45, -2.01, -0.54); force (0.50, -1.85, -0.34); work (0.07)
C8: at (-1.81, -1.39, -0.26); relaxed (-1.83, -1.42, -0.39); force (-0.97, -3.31, -4.68); work (0.36)
C9: at (-2.91, -2.54, -0.28); relaxed (-2.86, -2.52, -0.26); force (5.81, -0.22, 3.30); work (0.18)
F10: at (-3.99, -1.91, -0.14); relaxed (-4.10, -2.02, -0.19); force (-3.35, -0.32, 0.13); work (0.20)
F11: at (-2.59, -3.39, 0.88); relaxed (-2.68, -3.27, 0.83); force (-1.49, 1.41, -2.10); work (0.20)
F12: at (-2.84, -3.35, -1.32); relaxed (-2.83, -3.35, -1.32); force (-0.69, 0.35, -0.03); work (0.00)
C13: at (-1.89, -0.44, 0.74); relaxed (-1.92, -0.48, 0.78); force (-4.90, -0.11, 1.94); work (0.11)
C14: at (-0.89, 0.08, 1.27); relaxed (-0.83, 0.02, 1.38); force (4.76, 3.50, 6.40); work (0.39)
H15: at (3.70, 0.50, 0.59); relaxed (3.64, 0.54, 0.40); force (-2.44, 0.93, -3.13); work (0.39)
H16: at (3.08, -0.03, -1.22); relaxed (3.09, 0.01, -1.19); force (-0.55, 0.94, 0.96); work (0.03)
H17: at (3.47, 1.59, -0.89); relaxed (3.52, 1.70, -0.93); force (2.03, 3.49, -1.56); work (0.27)
H18: at (0.37, 0.60, -2.15); relaxed (0.26, 0.69, -2.18); force (-0.41, 2.37, 1.61); work (0.11)
H19: at (0.59, 2.46, -1.93); relaxed (0.62, 2.41, -2.06); force (-0.24, -0.59, 0.26); work (-0.01)
H20: at (-0.81, 1.64, -1.25); relaxed (-0.79, 1.75, -1.23); force (-1.61, 0.24, 0.33); work (0.00)
H21: at (1.78, 3.67, 0.72); relaxed (1.74, 3.56, 0.68); force (-1.46, -1.80, 0.29); work (0.12)
H22: at (0.19, 3.05, 1.48); relaxed (0.22, 2.99, 1.39); force (-0.01, 0.05, -0.57); work (0.02)
H23: at (1.73, 2.63, 2.15); relaxed (1.77, 2.50, 2.09); force (-0.68, -0.29, -1.50); work (0.05)
H24: at (1.15, -0.39, 1.81); relaxed (1.20, -0.42, 1.81); force (-0.45, 0.28, 0.05); work (-0.02)
H25: at (1.63, -2.01, -0.19); relaxed (1.58, -1.95, -0.09); force (-1.39, 0.99, 0.98); work (0.11)
H26: at (-0.31, -2.85, -1.15); relaxed (-0.35, -2.87, -1.18); force (-0.60, 0.91, 0.37); work (0.00)
H27: at (-2.20, -0.85, -1.12); relaxed (-2.12, -0.90, -1.31); force (0.33, 0.01, -1.00); work (0.11)
H28: at (-2.83, -0.16, 1.19); relaxed (-2.91, -0.21, 1.13); force (-0.38, -0.24, -0.41); work (0.03)
H29: at (-0.96, 0.73, 2.34); relaxed (-0.96, 0.70, 2.21); force (-0.07, -1.46, -3.38); work (0.24)

Sum of the work: 3.74 eV. Energy above the relaxed shape: 4.02 eV